# Bonds broken and formed, computed (isolated molecules, 298.15 K, bond dissociation enthalpies in kJ/mol, ±2 kJ/mol)

COC(=N)CC1CO1 + F → COC(=N)CF + C1CO1: ΔH 71.6 kJ/mol
  broken: C-C in COC(=N)CC1CO1 376.7, F-H in F 570.3
  formed: C-F in COC(=N)CF 440.6, C-H in C1CO1 434.8

COC(=N)CCC#N + S → N#CCCC(=N)S + CO: ΔH 30.1 kJ/mol
  broken: C-O in COC(=N)CCC#N 406.5, S-H in S 380.5
  formed: C-S in N#CCCC(=N)S 318.8, O-H in CO 438.1

COC(=N)CCO + C → COC(C)=N + CCO: ΔH 14.7 kJ/mol
  broken: C-C in COC(=N)CCO 401.8, C-H in C 438.0
  formed: C-C in COC(C)=N 398.8, C-H in CCO 426.3

COC(=N)CCc1ccccc1 + OO → COC(=N)CO + OCc1ccccc1: ΔH -198.3 kJ/mol
  broken: C-C in COC(=N)CCc1ccccc1 300.7, O-O in OO 209.5
  formed: C-O in COC(=N)CO 368.3, C-O in OCc1ccccc1 340.2